Bonds broken and formed, calculated (isolated molecules, 298.15 K, bond dissociation enthalpies in kcal/mol, ±0.5 kcal/mol)

C=CCC1CS1 + OO (hydrogen peroxide) → O (water) + C=C(O)CC1CS1
Broken: H-C in C=CCC1CS1 108.2, O-O in OO (hydrogen peroxide) 50.1
Formed: H-O in O (water) 118.6, C-O in C=C(O)CC1CS1 109.8
ΔH = 158.3 - 228.4 = -70.1 kcal/mol